Geometry, calculated (gas phase, Å, at the energy minimum)

**COC[C@@H](F)[S@](C)=O, C4H9FO2S**

17
COC[C@@H](F)[S@](C)=O C4H9FO2S
H 2.980 1.323 0.022
S 1.114 0.338 -1.086
H -1.395 0.023 1.627
H -1.638 0.304 -0.117
F 1.220 0.215 1.527
C 2.394 1.576 -0.859
O -0.716 -1.481 0.378
H -2.453 -2.172 1.272
H -1.645 -3.253 0.115
C -1.915 -2.222 0.321
C -0.961 -0.124 0.631
H 3.021 1.552 -1.747
H 1.919 2.550 -0.760
H 0.172 1.698 0.645
C 0.340 0.623 0.551
H -2.566 -1.850 -0.476
O 0.129 0.900 -2.044

Rotational constants (GHz): 2.806, 1.158, 0.924

**CS[C@H]1CC[C@@H](C#N)CC1, C8H13NS**

23
CS[C@H]1CC[C@@H](C#N)CC1 C8H13NS
H -0.059 -0.150 2.801
C 1.617 -1.389 1.101
H 0.068 -2.727 -0.643
S -0.959 2.028 -1.551
H 1.276 2.592 -0.792
C -0.380 0.863 0.916
H 0.870 3.228 -2.389
C 0.166 -1.591 1.199
H -0.893 1.715 1.362
H -1.477 -2.124 -0.055
C -0.498 -0.357 1.825
C 0.803 2.357 -1.743
C -0.424 -1.866 -0.191
N 2.754 -1.200 1.002
H 0.752 -0.440 -1.282
C -0.961 0.577 -0.465
H 0.007 -2.458 1.842
H 0.675 1.134 0.820
H -1.552 -0.598 1.984
H 1.318 1.529 -2.222
H -0.767 -0.851 -2.065
H -2.032 0.375 -0.353
C -0.305 -0.646 -1.100

Rotational constants (GHz): 1.900, 0.744, 0.684

**CS[C@H]1CC[C@H](C#N)CC1, C8H13NS**

23
CS[C@H]1CC[C@H](C#N)CC1 C8H13NS
C 0.106 -1.674 1.047
C 0.262 -0.465 1.976
H 1.328 -0.262 2.114
H 1.753 -1.201 -0.258
H -0.297 1.947 -0.432
H -0.256 2.337 -2.656
H -1.474 0.595 1.288
H -0.030 1.598 -4.244
H -0.266 1.632 2.028
S 0.765 0.140 -2.572
H 0.606 -2.540 1.480
H -0.955 -1.919 0.969
H 1.252 1.296 0.077
C -0.400 0.776 1.367
C 0.025 -0.130 -0.942
H -1.040 -0.329 -1.096
C -0.300 -0.755 3.297
H 0.531 -2.225 -0.994
C 0.675 -1.370 -0.334
H -1.366 1.060 -3.216
N -0.769 -0.988 4.329
C 0.186 1.066 -0.011
C -0.336 1.410 -3.218

Rotational constants (GHz): 3.350, 0.529, 0.479

**C[C@@H](CN)c1nnco1, C5H9N3O**

18
C[C@@H](CN)c1nnco1 C5H9N3O
H -0.618 -1.030 -3.065
H 0.433 0.842 -1.754
C -0.690 0.298 -0.013
C 1.499 -1.317 2.237
C -0.789 1.720 0.539
H -1.625 2.241 0.075
H -0.944 1.715 1.616
H -1.318 0.863 -1.959
O 0.334 -0.675 1.990
N 1.518 -0.880 0.143
H 0.123 2.277 0.326
C -0.491 0.301 -1.524
N -0.526 -1.055 -2.059
H 1.699 -1.634 3.243
H -1.612 -0.245 0.206
C 0.420 -0.434 0.653
N 2.237 -1.467 1.197
H 0.350 -1.518 -1.853

Rotational constants (GHz): 2.784, 1.326, 0.998

**CNc1ccc(C(C)=O)c(C(N)=O)c1, C10H12N2O2**

26
CNc1ccc(C(C)=O)c(C(N)=O)c1 C10H12N2O2
C -0.495 -1.054 0.256
H 0.479 2.693 -0.149
H 2.946 -0.729 -1.735
C -0.954 -0.095 1.143
H 2.100 -0.352 -3.237
H -1.555 -0.436 1.976
N -1.201 -3.348 -0.298
H -1.563 1.762 2.743
C -0.652 1.267 1.018
C 0.693 0.701 -0.887
C -0.930 -2.453 0.669
H -0.866 -3.190 -1.238
H -1.204 4.014 2.822
H 2.677 -1.994 -2.966
H 1.359 1.031 -1.670
C 2.257 -1.120 -2.479
C -0.695 3.516 2.003
O -1.097 -2.694 1.855
C 0.197 1.659 -0.020
C 0.929 -1.521 -1.874
C 0.354 -0.655 -0.810
H -0.907 4.073 1.091
N -1.197 2.166 1.900
O 0.374 -2.517 -2.313
H 0.383 3.550 2.186
H -1.429 -4.275 0.015

Rotational constants (GHz): 1.010, 0.496, 0.345

**ClCCCBr, C3H6BrCl**

11
ClCCCBr C3H6BrCl
H -0.648 -0.039 1.445
H 1.358 -1.443 0.967
C 0.778 -0.997 0.166
C -0.771 0.923 -0.444
H 1.418 -0.787 -0.684
H 0.766 0.934 1.041
H -1.309 1.776 -0.045
Br -0.448 -2.392 -0.425
C 0.034 0.232 0.636
Cl 0.290 1.554 -1.739
H -1.468 0.240 -0.918

Rotational constants (GHz): 5.536, 0.983, 0.927